Conformers of CC(=O)CC(=O)/C=C/[C@H](O)CCl (computed, isolated molecules, atoms numbered as in the SMILES, hydrogens last, ±0.4 kJ/mol)

conformer	shape	ΔE (kJ/mol)
1	C1-C2-C4-C5 -73°; C2-C4-C5-O6 101°; C4-C5-C7-C8 6°; C7-C8-C9-O10 0°; C8-C9-O10-H21 -73°	0.00
2	C1-C2-C4-C5 82°; C2-C4-C5-O6 -94°; C4-C5-C7-C8 -5°; C7-C8-C9-O10 -136°; C8-C9-O10-H21 -170°	0.68
3	C1-C2-C4-C5 73°; C2-C4-C5-O6 -4°; C4-C5-C7-C8 180°; C7-C8-C9-O10 3°; C8-C9-O10-H21 -176°	4.07
4	C1-C2-C4-C5 84°; C2-C4-C5-O6 -107°; C4-C5-C7-C8 -176°; C7-C8-C9-O10 -1°; C8-C9-O10-H21 -70°	4.62
5	C1-C2-C4-C5 -58°; C2-C4-C5-O6 105°; C4-C5-C7-C8 3°; C7-C8-C9-O10 -132°; C8-C9-O10-H21 -172°	5.97